Proton affinities (calculated, isolated molecules, 298.15 K, ±2 kJ/mol):

**CSc1nc2ccc(-c3ccccc3)cc2[nH]1**

| ion formed | atom | proton affinity (kJ/mol) |
| --- | --- | --- |
| CSc1[nH]c2cc(-c3ccccc3)ccc2[nH+]1 | N | 964.6 |
| C[SH+]c1nc2ccc(-c3ccccc3)cc2[nH]1 | S | 810.2 |

**NCc1coc(C(=O)O)n1**

| ion formed | atom | proton affinity (kJ/mol) |
| --- | --- | --- |
| [NH3+]Cc1coc(C(=O)O)n1 | N | 908.1 |
| NCc1coc(C(=O)O)[nH+]1 | N | 901.7 |
| NCc1coc(C(O)=[OH+])n1 | O | 813.6 |
| NCc1coc(C(=O)[OH2+])n1 | O | 732.3 |